Bonds broken and formed, calculated (gas phase, 298.15 K, bond dissociation enthalpies in kJ/mol, machine-learned potential, ±2 kJ/mol)

CC(=O)OCCC[N+](=O)[O-] + C (methane) → C[N+](=O)[O-] (nitromethane) + CCCOC(C)=O
Broken: N-C in CC(=O)OCCC[N+](=O)[O-] 262.2, C-H in C (methane) 438.0
Formed: N-C in C[N+](=O)[O-] (nitromethane) 253.2, C-H in CCCOC(C)=O 425.9
ΔH = 700.2 - 679.1 = 21.1 kJ/mol

CC(C)(C)CCCC(=O)O + CCl (chloromethane) → CC(CCC(C)(C)C)C(=O)O + Cl (hydrogen chloride)
Broken: C-H in CC(C)(C)CCCC(=O)O 392.9, C-Cl in CCl (chloromethane) 349.7
Formed: C-C in CC(CCC(C)(C)C)C(=O)O 346.6, H-Cl in Cl (hydrogen chloride) 431.1
ΔH = 742.6 - 777.7 = -35.1 kJ/mol

CC(C)(C)CCCC(C)(C)C + F (hydrogen fluoride) → CC(C)(C)CCCF + CC(C)C (isobutane)
Broken: C-C in CC(C)(C)CCCC(C)(C)C 359.5, F-H in F (hydrogen fluoride) 570.3
Formed: C-F in CC(C)(C)CCCF 474.1, C-H in CC(C)C (isobutane) 404.9
ΔH = 929.8 - 879.0 = 50.8 kJ/mol

CC(C)(C)CCCC=O + C (methane) → CC=O (acetaldehyde) + CCCC(C)(C)C
Broken: C-C in CC(C)(C)CCCC=O 351.0, C-H in C (methane) 438.0
Formed: C-C in CC=O (acetaldehyde) 353.0, C-H in CCCC(C)(C)C 424.3
ΔH = 789.0 - 777.3 = 11.7 kJ/mol

CC(C)(C)CCCCC#N + [H][H] (hydrogen) → C (methane) + CC(C)CCCCC#N
Broken: C-C in CC(C)(C)CCCCC#N 363.8, H-H in [H][H] (hydrogen) 435.4
Formed: C-H in C (methane) 438.0, C-H in CC(C)CCCCC#N 404.9
ΔH = 799.2 - 842.9 = -43.7 kJ/mol

CC(C)(C)CCCCF + S (hydrogen sulfide) → CC(C)(C)CCS + CCF
Broken: C-C in CC(C)(C)CCCCF 374.4, S-H in S (hydrogen sulfide) 380.5
Formed: C-S in CC(C)(C)CCS 309.9, C-H in CCF 430.6
ΔH = 754.9 - 740.5 = 14.4 kJ/mol

CC(C)CCCC(=O)N=[N+]=[N-] + O (water) → CC(C)CC(O)CC(=O)N=[N+]=[N-] + [H][H] (hydrogen)
Broken: C-H in CC(C)CCCC(=O)N=[N+]=[N-] 416.6, O-H in O (water) 496.4
Formed: C-O in CC(C)CC(O)CC(=O)N=[N+]=[N-] 407.0, H-H in [H][H] (hydrogen) 435.4
ΔH = 913.0 - 842.4 = 70.6 kJ/mol